# Isomers, calculated (gas phase, 298.15 K)

## C8H14O3S2 (±1 kJ/mol)

isomer,enthalpy above the lowest of these (kJ/mol)
CS[C@@H]1CCC(=O)[C@H](S(C)(=O)=O)C1,11.9
CS[C@@H]1CCC(=O)[C@@H](S(C)(=O)=O)C1,0.0

## C9H15NO3 (±1 kJ/mol)

isomer,enthalpy above the lowest of these (kJ/mol)
COC(=O)[C@@H]1CCCC[C@@H]1C(N)=O,10.7
COC(=O)[C@@H]1CCCC[C@H]1C(N)=O,0.0

## C12H13N (±2 kJ/mol)

isomer,enthalpy above the lowest of these (kJ/mol)
C(#CN1CCCC1)c1ccccc1,249.9
C#C[C@@H]1CNCCc2ccccc21,227.7
C(#C[C@@H]1CCNC1)c1ccccc1,226.7
c1[nH]cc2cc3c(cc12)CCCC3,44.4
N#Cc1cccc2c1CCCCC2,32.2
CC(C)c1cccc2cccnc12,18.0
CC(C)c1ccnc2ccccc12,16.7
CCc1ccc(N)c2ccccc12,0.0